## Car of single atoms of Cl and Na, Na22Cl4, calculated

Start (Å):
Na -8.80 -0.02 0.02
Na -6.18 -0.04 0.01
Na -3.64 -0.12 -0.06
Na -1.03 0.07 0.02
Na 1.48 0.09 0.01
Na 4.10 -0.18 0.11
Na 6.79 -0.04 -0.02
Na 8.88 0.58 0.12
Na 8.81 3.08 0.02
Na 6.66 3.48 0.02
Na 4.26 3.74 0.10
Na 3.10 6.24 -0.03
Na 1.01 7.03 -0.01
Na -1.46 7.07 -0.04
Na -3.85 6.47 0.01
Na -4.87 4.18 0.00
Na -7.11 3.53 0.07
Na -8.79 2.54 -0.08
Cl -2.79 -2.63 0.02
Cl -7.67 -2.73 -0.07
Cl -6.51 -4.81 0.03
Cl -4.05 -4.82 -0.02
Na 7.65 -2.63 0.06
Na 2.83 -2.64 0.11
Na 4.03 -4.72 -0.04
Na 6.48 -4.77 -0.11

Relaxed: Na22Cl4
Energy released: 645 kcal/mol, ±2%

Relaxed positions (Å):
Na -5.85 2.65 0.90
Na -5.20 0.01 -1.38
Na -4.19 -2.40 0.99
Na -0.49 -0.78 1.17
Na 1.79 -1.02 -1.87
Na 2.86 -0.28 1.55
Na 4.12 2.75 2.65
Na 6.26 0.27 1.37
Na 5.86 3.75 -0.15
Na 2.65 5.50 0.81
Na 2.65 2.38 -0.98
Na -0.26 4.74 -1.30
Na -0.96 1.35 -1.57
Na 0.38 2.69 1.77
Na -3.67 3.71 -1.79
Na -1.93 -2.35 -1.63
Na -2.93 1.44 1.93
Na -2.71 4.84 1.51
Cl -1.67 -3.24 1.00
Cl -6.00 2.46 -1.69
Cl -5.21 0.05 1.37
Cl -4.54 -2.48 -1.59
Na 5.19 0.42 -1.99
Na 0.94 -3.79 0.32
Na 4.46 -2.80 -0.20
Na 7.78 -1.90 -0.94

Heated to 2200 K, 1.5 ps at each temperature: Na21Cl4 and Na

## Table of single atoms of C and N, C11N10

Start (Å):
C (-1.46, -1.89, -0.08); N (-0.22, -1.94, -0.02); C (1.18, -1.89, -0.05); N (2.47, -1.85, 0.01); C (2.93, -0.75, 0.07); N (2.87, 0.46, -0.07); C (2.91, 1.74, 0.06); N (1.44, 1.88, 0.04); C (0.16, 1.95, -0.03); N (-1.22, 1.88, 0.04); C (-2.53, 1.88, 0.02); N (-2.80, 0.98, -0.03); C (-2.85, -0.55, 0.09); N (-2.80, -1.84, -1.25); C (-2.81, -1.83, -2.69); N (-2.82, 1.96, -1.27); C (-2.89, 1.92, -2.87); N (2.88, -1.97, -1.43); C (2.74, -1.94, -2.79); N (2.95, 1.90, -1.43); C (2.94, 1.96, -2.78)

Relaxed: C11N10
Energy released: 4168 kJ/mol, ±2%

Relaxed positions (Å):
C (-1.60, -2.14, -0.39); N (-0.42, -2.59, 0.23); C (0.49, -1.91, 0.63); N (1.44, -1.18, 0.96); C (1.95, -0.41, -0.08); N (2.72, 0.59, 0.13); C (2.78, 1.59, -0.78); N (1.74, 2.09, -1.43); C (0.53, 1.77, -1.32); N (-0.64, 1.55, -1.36); C (-1.91, 1.39, -1.05); N (-2.37, 0.29, -0.39); C (-1.94, -0.86, -0.44); N (-2.28, -3.10, -1.10); C (-2.87, -3.93, -1.69); N (-2.77, 2.43, -1.24); C (-3.52, 3.31, -1.43); N (1.54, -0.77, -1.36); C (1.21, -1.11, -2.44); N (3.97, 2.26, -0.90); C (5.01, 2.79, -1.01)

## Tree of single atoms of H, O and Si, Si4H4O4

Start (Å):
Si (0.09, -0.02, -0.01); O (-0.07, 1.32, -0.06); H (0.01, 2.72, -0.11); Si (-0.01, 4.08, -0.01); O (0.03, 5.47, -0.05); H (-0.09, 6.80, 0.04); Si (-2.90, 2.91, -0.03); O (-1.39, 2.50, 0.13); H (1.45, 2.49, -0.06); Si (2.89, 2.98, -0.04); O (-1.99, 5.32, -0.00); H (2.01, 5.37, 0.06)

Relaxed: Si3H4O3 and SiO (silicon monoxide)
Energy released: 517 kcal/mol, ±2%

Relaxed positions (Å):
Si 0.02 0.37 -0.03
O -0.30 0.83 -1.44
H 0.32 3.50 -1.50
Si -0.51 4.01 -0.43
O 0.46 5.04 0.46
H 0.05 5.66 1.06
Si -2.85 3.71 0.03
O -1.40 2.98 0.52
H 1.33 2.79 0.87
Si 2.06 4.08 1.26
O -1.91 4.79 -0.86
H 2.74 4.18 -0.08

Heated to 2200 K, 1.5 ps at each temperature: Si3H2O4 and H2Si